Conformers, computed (isolated molecules, atoms numbered as in the SMILES, hydrogens last, ±0.004 eV)

C[S@@](=O)[C@H]1CC[C@H](c2ccncc2)C1

| conformer | shape | ΔE (eV) |
| --- | --- | --- |
| 1 | C1-S2-C4-C5 174°; C6-C7-C8-C9 121° | 0.000 |
| 2 | C1-S2-C4-C5 73°; C6-C7-C8-C9 124° | 0.017 |
| 3 | C1-S2-C4-C5 172°; C6-C7-C8-C9 -1° | 0.018 |
| 4 | C1-S2-C4-C5 72°; C6-C7-C8-C9 45° | 0.043 |
| 5 | C1-S2-C4-C5 169°; C6-C7-C8-C9 -49° | 0.066 |

OB(O)C1CCCCC1

| conformer | shape | ΔE (eV) |
| --- | --- | --- |
| 1 | H10-O1-B2-O3 0°; O1-B2-O3-H11 -180°; O1-B2-C4-C5 53°; B2 on C4 equatorial | 0.000 |
| 2 | H10-O1-B2-O3 179°; O1-B2-O3-H11 -179°; O1-B2-C4-C5 177°; B2 on C4 equatorial | 0.094 |

CCC(OC)(OC)C(F)F

| conformer | shape | ΔE (eV) |
| --- | --- | --- |
| 1 | C1-C2-C3-O4 65°; C2-C3-O4-C5 -178°; C2-C3-O6-C7 -56°; C2-C3-C8-F9 77° | 0.000 |
| 2 | C1-C2-C3-O4 176°; C2-C3-O4-C5 -178°; C2-C3-O6-C7 58°; C2-C3-C8-F9 -179° | 0.011 |
| 3 | C1-C2-C3-O4 65°; C2-C3-O4-C5 176°; C2-C3-O6-C7 -56°; C2-C3-C8-F9 -49° | 0.047 |
| 4 | C1-C2-C3-O4 -47°; C2-C3-O4-C5 -58°; C2-C3-O6-C7 174°; C2-C3-C8-F9 -177° | 0.083 |
| 5 | C1-C2-C3-O4 32°; C2-C3-O4-C5 178°; C2-C3-O6-C7 59°; C2-C3-C8-F9 172° | 0.100 |

N#C[C@@](N)(Cc1ccccc1)OC(F)(F)F

| conformer | shape | ΔE (eV) |
| --- | --- | --- |
| 1 | C2-C3-N4-H17 -60°; C2-C3-C5-C6 -175°; C3-C5-C6-C7 95°; C2-C3-O12-C13 45°; C3-O12-C13-F14 37° | 0.000 |
| 2 | C2-C3-N4-H17 -59°; C2-C3-C5-C6 59°; C3-C5-C6-C7 89°; C2-C3-O12-C13 41°; C3-O12-C13-F14 -80° | 0.041 |
| 3 | C2-C3-N4-H17 -61°; C2-C3-C5-C6 -176°; C3-C5-C6-C7 -86°; C2-C3-O12-C13 -35°; C3-O12-C13-F14 -163° | 0.045 |
| 4 | C2-C3-N4-H17 78°; C2-C3-C5-C6 -67°; C3-C5-C6-C7 85°; C2-C3-O12-C13 47°; C3-O12-C13-F14 -84° | 0.064 |

c1nc2c([nH]1)CC[C@@H]2/N=N/C1CCCCC1

| conformer | shape | ΔE (eV) |
| --- | --- | --- |
| 1 | C7-C8-N9-N10 132°; N9-N10-C11-C12 122°; N10 on C11 equatorial | 0.000 |
| 2 | C7-C8-N9-N10 124°; N9-N10-C11-C12 -13°; N10 on C11 equatorial | 0.060 |
| 3 | C7-C8-N9-N10 137°; N9-N10-C11-C12 -82°; N10 on C11 equatorial | 0.074 |

O=C1N[C@@H](S)[C@@H]1C(F)(F)F

| conformer | shape | ΔE (eV) |
| --- | --- | --- |
| 1 | N3-C4-S5-H13 54°; C4-C6-C7-F8 -171° | 0.000 |
| 2 | N3-C4-S5-H13 -85°; C4-C6-C7-F8 -171° | 0.032 |
| 3 | N3-C4-S5-H13 -167°; C4-C6-C7-F8 68° | 0.035 |